## Reaction thermochemistry, computed (gas phase, 298.15 K, from a machine-learned potential, ±3 kJ/mol)

{"reaction": "Cc1cccc2cc(N(C)C)[nH]c12 + ClCl → Cc1cccc2cc(N(C)CCl)[nH]c12 + Cl", "type": "chlorination of a saturated carbon", "delta_h_kj_per_mol": -134.8, "gibbs_energy_of_reaction_kj_per_mol": -131.9, "log10_k": 23.1}
{"reaction": "Cc1cccc2cc(N(C)C)[nH]c12 + O[N+](=O)[O-] → Cc1c([N+](=O)[O-])ccc2cc(N(C)C)[nH]c12 + O", "type": "nitration of the aromatic ring with nitric acid", "delta_h_kj_per_mol": -127.2, "gibbs_energy_of_reaction_kj_per_mol": -120.6, "log10_k": 21.1}
{"reaction": "Cc1cccc2cc(N(C)C)[nH]c12 + ClCl → Cc1cc(Cl)cc2cc(N(C)C)[nH]c12 + Cl", "type": "chlorination of the aromatic ring", "delta_h_kj_per_mol": -125.3, "gibbs_energy_of_reaction_kj_per_mol": -123.5, "log10_k": 21.6}
{"reaction": "Cc1cccc2cc(N(C)C)[nH]c12 + ClCl → Cc1c(Cl)ccc2cc(N(C)C)[nH]c12 + Cl", "type": "chlorination of the aromatic ring", "delta_h_kj_per_mol": -123.8, "gibbs_energy_of_reaction_kj_per_mol": -123.1, "log10_k": 21.6}
{"reaction": "Cc1cccc2cc(N)[nH]c12 + ClCl → Cc1ccc(Cl)c2cc(N)[nH]c12 + Cl", "type": "chlorination of the aromatic ring", "delta_h_kj_per_mol": -128.2, "gibbs_energy_of_reaction_kj_per_mol": -126.3, "log10_k": 22.1}
{"reaction": "Cc1cccc2cc(N)[nH]c12 + ClCl → Nc1cc2cccc(CCl)c2[nH]1 + Cl", "type": "chlorination of a saturated carbon", "delta_h_kj_per_mol": -118.7, "gibbs_energy_of_reaction_kj_per_mol": -116.3, "log10_k": 20.4}
{"reaction": "Cc1cccc2cc(N)[nH]c12 + O[N+](=O)[O-] → Cc1cccc2c([N+](=O)[O-])c(N)[nH]c12 + O", "type": "nitration of the aromatic ring with nitric acid", "delta_h_kj_per_mol": -157.2, "gibbs_energy_of_reaction_kj_per_mol": -149.1, "log10_k": 26.1}
{"reaction": "Cc1cccc2cc(N)[nH]c12 + ClCl → Cc1c(Cl)ccc2cc(N)[nH]c12 + Cl", "type": "chlorination of the aromatic ring", "delta_h_kj_per_mol": -123.6, "gibbs_energy_of_reaction_kj_per_mol": -122.9, "log10_k": 21.5}